## Computed tautomeric equilibria (gas phase, 298.15 K, from a machine-learned potential, ±0.6 kcal/mol)

tautomer A              tautomer B                  ΔH (A to B) (kcal/mol)  ΔG (A to B) (kcal/mol)
CC(=O)Nc1ccnc(F)c1      C=C(O)N=c1cc[nH]c(F)c1      39.6                    40.2
CC(=O)Nc1ccnc(F)c1      C=C(O)Nc1ccnc(F)c1          23.3                    23.9
CC(=O)Nc1ccnc(F)c1      CC(=O)N=c1cc[nH]c(F)c1      22.1                    22.2
CC(=O)Nc1ccnc(N(C)C)c1  C=C(O)N=c1cc[nH]c(N(C)C)c1  38.7                    40.1
CC(=O)Nc1ccnc(N(C)C)c1  CC(O)=Nc1ccnc(N(C)C)c1      11.2                    11.7
CC(=O)Nc1ccnc(N(C)C)c1  CC(=O)N=c1cc[nH]c(N(C)C)c1  20.3                    21.1
CC(=O)Nc1ccnc(N(C)C)c1  C=C(O)Nc1ccnc(N(C)C)c1      24.0                    24.7